# Computed reaction enthalpies from bond strengths (isolated molecules, 298.15 K, bond dissociation enthalpies in kcal/mol, machine-learned potential, ±0.5 kcal/mol)

C#CCCCC=O + Br (hydrogen bromide) -> O=CCBr + C#CCC (ethylacetylene); broken C-C in C#CCCCC=O 84.3, Br-H in Br (hydrogen bromide) 87.2; formed C-Br in O=CCBr 61.3, C-H in C#CCC (ethylacetylene) 102.4; ΔH 171.5 - 163.7 = 7.8 kcal/mol

NN1CCN(Br)CC1 + ClCl (chlorine) -> NCl + ClN1CCN(Br)CC1; broken N-N in NN1CCN(Br)CC1 64.5, Cl-Cl in ClCl (chlorine) 57.8; formed N-Cl in NCl 61.3, N-Cl in ClN1CCN(Br)CC1 57.8; ΔH 122.3 - 119.1 = 3.2 kcal/mol